Enthalpies of homolysis, calculated (isolated molecules, 298.15 K, ±2 kJ/mol)

**COc1cc(C#N)cc(C(C)C)c1**

bond: radicals formed | enthalpy of homolysis (kJ/mol)
- C-O: methyl radical ([CH3]) + CC(C)c1cc([O])cc(C#N)c1 | 282
- C-O: methoxy radical (C[O]) + CC(C)c1c[c]cc(C#N)c1 | 429
- C-C: COc1c[c]cc(C(C)C)c1 + [C]#N | 561
- C-C: COc1c[c]cc(C#N)c1 + isopropyl radical (C[CH]C) | 427
- C-C: C[CH]c1cc(C#N)cc(OC)c1 + methyl radical ([CH3]) | 322
- C-H: [CH2]Oc1cc(C#N)cc(C(C)C)c1 + hydrogen atom ([H]) | 411
- C-H: COc1[c]c(C#N)cc(C(C)C)c1 + hydrogen atom ([H]) | 480
- C-H: COc1cc(C#N)[c]c(C(C)C)c1 + hydrogen atom ([H]) | 480
- C-H: COc1cc(C#N)cc([C](C)C)c1 + hydrogen atom ([H]) | 365
- C-H: [CH2]C(C)c1cc(C#N)cc(OC)c1 + hydrogen atom ([H]) | 426
- C-H: COc1[c]c(C(C)C)cc(C#N)c1 + hydrogen atom ([H]) | 471

**COc1cc(C(C)=O)cc(S(C)(=O)=O)c1**

- C-O: methyl radical ([CH3]) + CC(=O)c1cc([O])cc(S(C)(=O)=O)c1 | 290
- C-O: methoxy radical (C[O]) + CC(=O)c1c[c]cc(S(C)(=O)=O)c1 | 431
- C-C: COc1c[c]cc(S(C)(=O)=O)c1 + acetyl radical (C[C]=O) | 410
- C-C: COc1cc([C]=O)cc(S(C)(=O)=O)c1 + methyl radical ([CH3]) | 362
- C-S: COc1c[c]cc(C(C)=O)c1 + C[S](=O)=O | 346
- C-S: COc1cc(C(C)=O)cc([S](=O)=O)c1 + methyl radical ([CH3]) | 301
- C-H: [CH2]Oc1cc(C(C)=O)cc(S(C)(=O)=O)c1 + hydrogen atom ([H]) | 413
- C-H: COc1[c]c(C(C)=O)cc(S(C)(=O)=O)c1 + hydrogen atom ([H]) | 476
- C-H: [CH2]C(=O)c1cc(OC)cc(S(C)(=O)=O)c1 + hydrogen atom ([H]) | 405
- C-H: COc1cc(C(C)=O)[c]c(S(C)(=O)=O)c1 + hydrogen atom ([H]) | 480
- C-H: [CH2]S(=O)(=O)c1cc(OC)cc(C(C)=O)c1 + hydrogen atom ([H]) | 437
- C-H: COc1[c]c(S(C)(=O)=O)cc(C(C)=O)c1 + hydrogen atom ([H]) | 481

**COc1cc(C)cc(C(F)(F)F)c1**

- C-O: methyl radical ([CH3]) + Cc1cc([O])cc(C(F)(F)F)c1 | 278
- C-O: methoxy radical (C[O]) + Cc1c[c]cc(C(F)(F)F)c1 | 429
- C-C: COc1c[c]cc(C(F)(F)F)c1 + methyl radical ([CH3]) | 435
- C-C: COc1c[c]cc(C)c1 + F[C](F)F | 463
- C-F: COc1cc(C)cc([C](F)F)c1 + fluorine atom ([F]) | 499
- C-H: [CH2]Oc1cc(C)cc(C(F)(F)F)c1 + hydrogen atom ([H]) | 410
- C-H: COc1[c]c(C)cc(C(F)(F)F)c1 + hydrogen atom ([H]) | 473
- C-H: [CH2]c1cc(OC)cc(C(F)(F)F)c1 + hydrogen atom ([H]) | 378
- C-H: COc1cc(C)[c]c(C(F)(F)F)c1 + hydrogen atom ([H]) | 480
- C-H: COc1[c]c(C(F)(F)F)cc(C)c1 + hydrogen atom ([H]) | 479

**COc1cc(C)cc(C=O)c1**

- C-O: methyl radical ([CH3]) + Cc1cc([O])cc(C=O)c1 | 278
- C-O: methoxy radical (C[O]) + Cc1c[c]cc(C=O)c1 | 430
- C-C: COc1c[c]cc(C=O)c1 + methyl radical ([CH3]) | 434
- C-C: COc1c[c]cc(C)c1 + formyl radical ([CH]=O) | 417
- C-H: [CH2]Oc1cc(C)cc(C=O)c1 + hydrogen atom ([H]) | 411
- C-H: COc1[c]c(C)cc(C=O)c1 + hydrogen atom ([H]) | 475
- C-H: [CH2]c1cc(C=O)cc(OC)c1 + hydrogen atom ([H]) | 380
- C-H: COc1cc(C)[c]c(C=O)c1 + hydrogen atom ([H]) | 478
- C-H: COc1cc(C)cc([C]=O)c1 + hydrogen atom ([H]) | 381
- C-H: COc1[c]c(C=O)cc(C)c1 + hydrogen atom ([H]) | 479

**COc1cc(F)cc(SC)c1**

- C-O: methyl radical ([CH3]) + CSc1cc([O])cc(F)c1 | 280
- C-O: methoxy radical (C[O]) + CSc1c[c]cc(F)c1 | 428
- C-F: COc1c[c]cc(SC)c1 + fluorine atom ([F]) | 528
- C-S: COc1c[c]cc(F)c1 + C[S] | 363
- C-S: COc1cc(F)cc([S])c1 + methyl radical ([CH3]) | 285
- C-H: [CH2]Oc1cc(F)cc(SC)c1 + hydrogen atom ([H]) | 410
- C-H: COc1[c]c(F)cc(SC)c1 + hydrogen atom ([H]) | 487
- C-H: COc1cc(F)[c]c(SC)c1 + hydrogen atom ([H]) | 484
- C-H: [CH2]Sc1cc(F)cc(OC)c1 + hydrogen atom ([H]) | 395
- C-H: COc1[c]c(SC)cc(F)c1 + hydrogen atom ([H]) | 475

**COc1cc(NC(C)=O)cc([N+](=O)[O-])c1**

- C-O: methyl radical ([CH3]) + CC(=O)Nc1cc([O])cc([N+](=O)[O-])c1 | 290
- C-O: methoxy radical (C[O]) + CC(=O)Nc1c[c]cc([N+](=O)[O-])c1 | 432
- C-N: COc1c[c]cc([N+](=O)[O-])c1 + CC([NH])=O | 463
- C-N: COc1cc([NH])cc([N+](=O)[O-])c1 + acetyl radical (C[C]=O) | 355
- C-C: COc1cc(N[C]=O)cc([N+](=O)[O-])c1 + methyl radical ([CH3]) | 372
- C-H: [CH2]Oc1cc(NC(C)=O)cc([N+](=O)[O-])c1 + hydrogen atom ([H]) | 413
- C-H: COc1[c]c(NC(C)=O)cc([N+](=O)[O-])c1 + hydrogen atom ([H]) | 472
- N-H: COc1cc([N]C(C)=O)cc([N+](=O)[O-])c1 + hydrogen atom ([H]) | 412
- C-H: [CH2]C(=O)Nc1cc(OC)cc([N+](=O)[O-])c1 + hydrogen atom ([H]) | 410
- C-H: COc1cc(NC(C)=O)[c]c([N+](=O)[O-])c1 + hydrogen atom ([H]) | 489
- C-H: COc1[c]c([N+](=O)[O-])cc(NC(C)=O)c1 + hydrogen atom ([H]) | 488
- C-N: COc1c[c]cc(NC(C)=O)c1 + O=[N+][O-] | 308